## Isomers, computed (isolated molecules, 298.15 K, ±0.2 kcal/mol)

### C10H16N4O2S2

isomer: enthalpy above the lowest of these (kcal/mol)
O=S(=O)(c1c[nH]nn1)[C@@H]1C[C@@H]2SCCC[C@@H]2CN1: 6.3
O=S(=O)(c1c[nH]nn1)[C@@H]1C[C@H]2SCCC[C@H]2CN1: 2.4
O=S(=O)(c1c[nH]nn1)[C@@H]1C[C@H]2SCCC[C@@H]2CN1: 0.0
O=S(=O)(c1c[nH]nn1)[C@@H]1C[C@@H]2SCCC[C@H]2CN1: 1.1

### C6H8F2O2

CC(=O)C[C@@H]1O[C@H]1C(F)F: 0.0
CC(=O)C[C@@H]1O[C@@H]1C(F)F: 1.4